**Calculated electron affinities of radicals (gas phase, 298.15 K, from a machine-learned potential, ±0.6 kcal/mol)**

radical,anion,electron affinity (kcal/mol)
O=C(O)[CH]C(=S)OCc1ccc(Cl)cc1,O=C(O)[CH-]C(=S)OCc1ccc(Cl)cc1,74.9
[O]C(=O)CC(=S)OCc1ccc(Cl)cc1,O=C([O-])CC(=S)OCc1ccc(Cl)cc1,94.7